Enthalpies of homolysis of CN(C)CC(=O)ON=CB(O)O (calculated, isolated molecules, 298.15 K, some bonds left out, machine-learned potential, ±0.5 kcal/mol)

bond: radicals formed | enthalpy of homolysis (kcal/mol)
C-N: [CH3] + C[N]CC(=O)ON=CB(O)O | 79.5
C-N: C[N]C + [CH2]C(=O)ON=CB(O)O | 74.9
C-C: [CH2]N(C)C + O=[C]ON=CB(O)O | 82.9
C-O: CN(C)C[C]=O + [O]N=CB(O)O | 68.4
C-B: [CH]=NOC(=O)CN(C)C + O[B]O | 113.0
B-O: CN(C)CC(=O)ON=C[B]O + [OH] | 149.8
C-H: [CH2]N(C)CC(=O)ON=CB(O)O + [H] | 93.9
C-H: CN(C)[CH]C(=O)ON=CB(O)O + [H] | 80.8
O-H: CN(C)CC(=O)ON=CB([O])O + [H] | 117.0